## Computed reaction enthalpies from bond strengths (gas phase, 298.15 K, bond dissociation enthalpies in kJ/mol, ±2 kJ/mol)

Sc1ccncc1Br + CCl (chloromethane) → CBr (bromomethane) + Sc1ccncc1Cl: ΔH -6 kJ/mol
  broken: Br-C in Sc1ccncc1Br 344, C-Cl in CCl (chloromethane) 350
  formed: Br-C in CBr (bromomethane) 294, C-Cl in Sc1ccncc1Cl 406

Sc1cnccc1Cl + S (hydrogen sulfide) → Sc1nccc(Cl)c1S + [H][H] (hydrogen): ΔH 38 kJ/mol
  broken: C-H in Sc1cnccc1Cl 449, S-H in S (hydrogen sulfide) 380
  formed: C-S in Sc1nccc(Cl)c1S 356, H-H in [H][H] (hydrogen) 435

C#Cc1c[nH]c(C)n1 + O (water) → C#Cc1c[nH]c(O)n1 + C (methane): ΔH 19 kJ/mol
  broken: C-C in C#Cc1c[nH]c(C)n1 462, O-H in O (water) 496
  formed: C-O in C#Cc1c[nH]c(O)n1 501, C-H in C (methane) 438